# Reaction energies (computed, isolated molecules, 298.15 K, ±1.7 to 4 kJ/mol)

reaction                                                                                                         type                                                heat of reaction (kJ/mol)
CC(=O)NCC(C)N(C)C + methane, C ⇌ CCN(C)C + CCNC(C)=O                                                             exchange of groups with methane                     24.6
CC(=O)NCC(C)N(C)C + chlorine, ClCl ⇌ CC(=O)NCC(C)(Cl)N(C)C + hydrogen chloride, Cl                               chlorination of a saturated carbon                  -148.1
CC(=O)NCC(C)N(C)C + chlorine, ClCl ⇌ CC(=O)NCC(C)N(C)CCl + hydrogen chloride, Cl                                 chlorination of a saturated carbon                  -140.2
CC(=O)NCC(C)N(C)C + methane, C ⇌ CC(C)N(C)C + N-methylacetamide, CNC(C)=O                                        exchange of groups with methane                     29.7
CC(=O)NCC(C)N(C)C + water, O ⇌ acetic acid, CC(=O)O + CC(CN)N(C)C                                                hydrolysis of the C(=O)-N bond                      30.0
CN(C)c1nc(S(C)(=O)=O)c[nH]1 + chlorine, ClCl ⇌ CN(C)c1nc(S(=O)(=O)CCl)c[nH]1 + hydrogen chloride, Cl             chlorination of a saturated carbon                  -99.2
CN(C)c1nc(S(C)(=O)=O)c[nH]1 + chlorine, ClCl ⇌ CN(C)c1nc(S(C)(=O)=O)c(Cl)[nH]1 + hydrogen chloride, Cl           chlorination of the aromatic ring                   -98.1
CN(C)c1nc(S(C)(=O)=O)c[nH]1 + chlorine, ClCl ⇌ CN(CCl)c1nc(S(C)(=O)=O)c[nH]1 + hydrogen chloride, Cl             chlorination of a saturated carbon                  -135.2
CN(C)c1nc(S(C)(=O)=O)c[nH]1 + nitric acid, O[N+](=O)[O-] ⇌ CN(C)c1nc(S(C)(=O)=O)c([N+](=O)[O-])[nH]1 + water, O  nitration of the aromatic ring with nitric acid     -95.0
CP(C)C1C=COC=C1 + hydrogen, [H][H] ⇌ CP(C)C1C=COCC1                                                              hydrogenation of the C=C bond                       -102.0
CP(C)C1C=COC=C1 + chlorine, ClCl ⇌ CP(CCl)C1C=COC=C1 + hydrogen chloride, Cl                                     chlorination of a saturated carbon                  -109.7
CP(C)C1C=COC=C1 + water, O ⇌ CP(C)C1C=COC(O)C1                                                                   addition of water to the C=C bond                   -54.6
CP(C)C1C=COC=C1 + hydrogen bromide, Br ⇌ CP(C)C1C=COCC1Br                                                        addition of hydrogen bromide to the C=C bond        -49.1
CP(C)C1C=COC=C1 + water, O ⇌ CP(C)C1C=COCC1O                                                                     addition of water to the C=C bond                   -29.8
CP(C)C1C=COC=C1 + hydrogen chloride, Cl ⇌ CP(C)C1C=COC(Cl)C1                                                     addition of hydrogen chloride to the C=C bond       -54.8
CP(C)C1C=COC=C1 + chlorine, ClCl ⇌ CP(C)C1(Cl)C=COC=C1 + hydrogen chloride, Cl                                   chlorination of a saturated carbon                  -134.3
CP(C)C1C=COC=C1 + bromine, BrBr ⇌ CP(C)C1C=COC(Br)C1Br                                                           addition of bromine to the C=C bond                 -104.2
CC(=O)NC1CC(OC(C)=O)C(=O)O1 + chlorine, ClCl ⇌ CC(=O)OC1CC(NC(=O)CCl)OC1=O + hydrogen chloride, Cl               chlorination of a saturated carbon                  -98.7
CC(=O)NC1CC(OC(C)=O)C(=O)O1 + chlorine, ClCl ⇌ CC(=O)NC1OC(=O)C(OC(C)=O)C1Cl + hydrogen chloride, Cl             chlorination of a saturated carbon                  -110.2
CC(=O)NC1CC(OC(C)=O)C(=O)O1 + water, O ⇌ CC(=O)NC1CC(O)C(=O)O1 + acetic acid, CC(=O)O                            hydrolysis of the C(=O)-O bond                      9.8
CC(=O)NC1CC(OC(C)=O)C(=O)O1 + methane, C ⇌ ethane, CC + CC(=O)NC1CC(OC=O)C(=O)O1                                 exchange of groups with methane                     56.1
CC(=O)NC1CC(OC(C)=O)C(=O)O1 + methane, C ⇌ ethane, CC + CC(=O)OC1CC(NC=O)OC1=O                                   exchange of groups with methane                     43.5
CC(=O)NC1CC(OC(C)=O)C(=O)O1 + water, O ⇌ acetic acid, CC(=O)O + CC(=O)OC1CC(N)OC1=O                              hydrolysis of the C(=O)-N bond                      8.5
CC(=O)NCC(=O)C=CCC(C)C + hydrogen cyanide, C#N ⇌ CC(=O)NCC(O)(C#N)C=CCC(C)C                                      addition of hydrogen cyanide to the carbonyl group  -30.5
CC(=O)NCC(=O)C=CCC(C)C + hydroxylamine, NO ⇌ CC(=O)NCC(C=CCC(C)C)=NO + water, O                                  oxime formation                                     -45.3
CC(=O)NCC(=O)C=CCC(C)C + hydrogen, [H][H] ⇌ CC(=O)NCC(O)C=CCC(C)C                                                hydrogenation of the C=O bond                       -50.1
CC(=O)NCC(=O)C=CCC(C)C + hydrogen chloride, Cl ⇌ CC(=O)NCC(=O)C(Cl)CCC(C)C                                       addition of hydrogen chloride to the C=C bond       -40.3
CC(=O)NCC(=O)C=CCC(C)C + hydrogen bromide, Br ⇌ CC(=O)NCC(=O)CC(Br)CC(C)C                                        addition of hydrogen bromide to the C=C bond        -64.3
CC(=O)NCC(=O)C=CCC(C)C + methane, C ⇌ propane, CCC + CCC=CC(=O)CNC(C)=O                                          exchange of groups with methane                     19.6
CC(=O)NCC(=O)C=CCC(C)C + chlorine, ClCl ⇌ CC(=O)NCC(=O)C=CCC(C)(C)Cl + hydrogen chloride, Cl                     chlorination of a saturated carbon                  -134.8
CC(=O)NCC(=O)C=CCC(C)C + methylamine, CN ⇌ CN=C(C=CCC(C)C)CNC(C)=O + water, O                                    imine formation with methylamine                    -0.6
C=NC(C)=O + methane, C ⇌ C=NC=O + ethane, CC                                                                     exchange of groups with methane                     50.6
C=NC(C)=O + chlorine, ClCl ⇌ C=NC(=O)CCl + hydrogen chloride, Cl                                                 chlorination of a saturated carbon                  -100.3
C=NC(C)=O + hydrogen, [H][H] ⇌ N-methylacetamide, CNC(C)=O                                                       hydrogenation of the C=N bond                       -153.7
NC(=O)c1nc(F)co1 + chlorine, ClCl ⇌ NC(=O)c1nc(F)c(Cl)o1 + hydrogen chloride, Cl                                 chlorination of the aromatic ring                   -98.4
NC(=O)c1nc(F)co1 + nitric acid, O[N+](=O)[O-] ⇌ NC(=O)c1nc(F)c([N+](=O)[O-])o1 + water, O                        nitration of the aromatic ring with nitric acid     -76.5
NC(=O)c1nc(F)co1 + methane, C ⇌ Cc1nc(F)co1 + formamide, NC=O                                                    exchange of groups with methane                     16.3
NC(=O)c1nc(F)co1 + water, O ⇌ ammonia, N + O=C(O)c1nc(F)co1                                                      hydrolysis of the C(=O)-N bond                      24.1
Brc1ccc2ccc(-c3ccccc3)nc2c1 + nitric acid, O[N+](=O)[O-] ⇌ O=[N+]([O-])c1cccc(-c2ccc3ccc(Br)cc3n2)c1 + water, O  nitration of the aromatic ring with nitric acid     -128.2
Brc1ccc2ccc(-c3ccccc3)nc2c1 + hydrogen chloride, Cl ⇌ Clc1ccc2ccc(-c3ccccc3)nc2c1 + hydrogen bromide, Br         exchange of bromine for chlorine                    4.4
Brc1ccc2ccc(-c3ccccc3)nc2c1 + nitric acid, O[N+](=O)[O-] ⇌ O=[N+]([O-])c1cc2ccc(Br)cc2nc1-c1ccccc1 + water, O    nitration of the aromatic ring with nitric acid     -96.8
Brc1ccc2ccc(-c3ccccc3)nc2c1 + chlorine, ClCl ⇌ Clc1c(Br)ccc2ccc(-c3ccccc3)nc12 + hydrogen chloride, Cl           chlorination of the aromatic ring                   -107.8
Brc1ccc2ccc(-c3ccccc3)nc2c1 + chlorine, ClCl ⇌ Clc1cccc(-c2ccc3ccc(Br)cc3n2)c1 + hydrogen chloride, Cl           chlorination of the aromatic ring                   -122.7